Computed geometry (isolated molecules, Å, at the energy minimum)

**CC(C)c1ccc(-c2ccc(Cl)cc2)s1, C13H13ClS**

Rotational constants (GHz): 1.748, 0.180, 0.171

28
CC(C)c1ccc(-c2ccc(Cl)cc2)s1
C -2.283 -0.795 -3.067
H 1.932 3.927 2.241
Cl 4.635 3.511 3.000
H 0.276 2.405 1.217
H -2.538 -2.485 -1.778
C -2.448 -1.401 -1.675
H 3.218 -0.704 1.093
H -3.651 0.207 -0.865
H -2.179 0.289 -3.003
H -3.155 -1.012 -3.683
H -1.398 -1.188 -3.564
C 3.852 1.147 1.953
C 1.281 2.052 1.409
C 2.203 2.912 1.990
C -0.476 -2.106 -0.169
H -0.688 -3.164 -0.217
C 0.655 -0.177 0.478
C 1.624 0.736 1.088
C -1.235 -1.174 -0.821
H 4.856 0.809 2.161
C -3.713 -0.874 -0.998
H -4.590 -1.090 -1.608
S -0.620 0.412 -0.528
C 3.483 2.450 2.264
C 0.598 -1.542 0.570
C 2.924 0.301 1.362
H -3.850 -1.327 -0.018
H 1.289 -2.119 1.167

**Cc1ccc(C#CCCc2ccccc2)cc1, C17H16**

Rotational constants (GHz): 0.924, 0.221, 0.185

33
Cc1ccc(C#CCCc2ccccc2)cc1
H 0.040 1.231 4.758
H 3.069 3.008 2.309
C 1.551 2.243 3.622
H -0.446 -1.193 -6.121
H 0.763 0.049 -5.785
C -0.266 -0.255 -5.599
C 2.399 2.186 2.521
C -1.652 -0.856 2.673
H 1.560 3.110 4.268
C -0.289 -1.070 3.356
H 1.517 -0.865 1.337
H -2.097 0.072 3.037
H 0.405 0.908 -1.127
C -1.480 -1.305 -3.657
C -1.528 -0.792 1.220
H -0.919 0.499 -6.040
C 0.673 0.052 3.081
H -2.009 -1.935 -4.361
H 0.132 -2.013 3.010
H -2.328 -1.668 2.947
C -0.533 -0.396 -4.128
C -1.079 -0.620 -1.374
H -0.456 -1.157 4.431
C 0.141 0.395 -3.198
H -2.487 -2.131 -1.949
C -0.124 0.291 -1.840
H 3.045 1.009 0.846
C -1.754 -1.420 -2.301
H 0.885 1.102 -3.542
C 1.528 0.005 1.980
C -1.341 -0.729 0.027
C 0.695 1.183 3.897
C 2.386 1.063 1.701

**CC[C@H]1CCC[C@H](C#N)C1, C9H15N**

Rotational constants (GHz): 1.800, 0.992, 0.728

25
CC[C@H]1CCC[C@H](C#N)C1
H 2.052 2.016 -0.180
H 1.056 -1.606 -0.836
H 1.493 -0.727 1.353
H 0.372 1.251 2.266
H 2.729 1.444 1.341
C 1.869 1.942 0.891
H -2.106 0.379 0.610
H 1.746 -0.007 -1.027
N 0.092 -0.615 -4.045
C 0.637 -0.299 0.823
H -0.806 -0.847 2.333
H -0.254 1.678 0.696
H -0.450 -2.120 1.178
C -1.849 -0.671 0.448
C 0.583 1.185 1.196
H -2.469 -0.612 -1.630
C -0.108 -0.396 -2.926
H -2.710 -1.254 0.776
H -0.542 0.925 -1.400
H 1.826 2.956 1.285
C -1.605 -0.911 -1.037
C -0.622 -1.044 1.276
H -1.442 -1.977 -1.217
C -0.360 -0.147 -1.505
C 0.866 -0.542 -0.671